Reaction enthalpies from bond strengths, calculated (isolated molecules, 298.15 K, bond dissociation enthalpies in kJ/mol, ±2 kJ/mol)

C=CC1CCCC(C=C)O1 + CCl -> C + C=CC1CCCC(Cl)(C=C)O1: ΔH -43.1 kJ/mol
  broken: H-C in C=CC1CCCC(C=C)O1 345.6, C-Cl in CCl 349.7
  formed: H-C in C 438.0, C-Cl in C=CC1CCCC(Cl)(C=C)O1 300.4